**Electron affinities of radicals (computed, gas phase, 298.15 K, ±2 kJ/mol)**

| radical | anion | electron affinity (kJ/mol) |
| --- | --- | --- |
| C=C[N]C(C=C)S(C)(=O)=O | C=C[N-]C(C=C)S(C)(=O)=O | 212 |
| C=CN[C](C=C)S(C)(=O)=O | C=CN[C-](C=C)S(C)(=O)=O | 185 |
| [CH2]S(=O)(=O)C(C=C)NC=C | C=CNC(C=C)S([CH2-])(=O)=O | 246 |